Conformers, computed (isolated molecules, atoms numbered as in the SMILES, hydrogens last, ±0.4 kJ/mol):

**CCCC(=O)N(C)Cc1ccc(F)cc1**

conformer	shape	ΔE (kJ/mol)
1	C1-C2-C3-C4 -71°; C2-C3-C4-O5 -13°; C3-C4-N6-C7 8°; C4-N6-C8-C9 -96°; N6-C8-C9-C10 -107°	0.00
2	C1-C2-C3-C4 -179°; C2-C3-C4-O5 2°; C3-C4-N6-C7 -12°; C4-N6-C8-C9 94°; N6-C8-C9-C10 -69°	0.33
3	C1-C2-C3-C4 72°; C2-C3-C4-O5 8°; C3-C4-N6-C7 11°; C4-N6-C8-C9 -94°; N6-C8-C9-C10 75°	0.36
4	C1-C2-C3-C4 179°; C2-C3-C4-O5 -1°; C3-C4-N6-C7 13°; C4-N6-C8-C9 -93°; N6-C8-C9-C10 -104°	0.36
5	C1-C2-C3-C4 176°; C2-C3-C4-O5 -92°; C3-C4-N6-C7 -10°; C4-N6-C8-C9 95°; N6-C8-C9-C10 -68°	1.69

**CCC(C)(C)C(C)C**

conformer	shape	ΔE (kJ/mol)
1	C1-C2-C3-C4 65°; C2-C3-C6-C7 -179°	0.00
2	C1-C2-C3-C4 60°; C2-C3-C6-C7 63°	2.83
3	C1-C2-C3-C4 53°; C2-C3-C6-C7 -175°	4.21
4	C1-C2-C3-C4 -180°; C2-C3-C6-C7 -83°	8.05
5	C1-C2-C3-C4 152°; C2-C3-C6-C7 175°	10.74